Calculated positions (Å) and forces (eV/Å, ±0.009), distorted molecules. Atoms in the order of the SMILES, hydrogens last

CC(=O)O[C@@H]1C=C1OC(F)(F)F:

Energy above the relaxed shape: 0.374 eV

atom	x (Å)	y (Å)	z (Å)	Fx (eV/Å)	Fy (eV/Å)	Fz (eV/Å)
C1	2.586	-1.862	-1.116	0.814	-1.339	-1.389
C2	1.130	-1.776	-0.948	-1.762	1.220	2.220
O3	0.252	-2.391	-1.483	0.374	-0.165	-0.484
O4	0.804	-0.832	0.069	0.222	-0.819	-1.484
C5	-0.632	-0.685	0.261	1.763	1.197	0.086
C6	-1.382	0.308	-0.537	0.691	-0.058	1.791
C7	-1.052	0.643	0.674	0.309	-0.372	0.884
O8	-0.996	1.481	1.762	-0.661	-0.119	-1.532
C9	-1.601	2.698	1.483	1.811	-0.050	0.047
F10	-2.839	2.597	1.153	-1.639	-0.493	-0.586
F11	-0.961	3.335	0.495	-0.047	-0.175	0.162
F12	-1.516	3.403	2.568	0.234	0.612	0.864
H13	2.819	-2.709	-1.828	-0.267	1.114	0.685
H14	3.094	-2.076	-0.187	-0.068	0.145	0.321
H15	2.948	-0.919	-1.511	0.146	0.034	-0.032
H16	-0.995	-1.592	0.626	-0.947	-1.205	0.465
H17	-1.816	0.484	-1.442	-0.975	0.471	-2.018

C#CCC[C@@](O)(C=C)OC:

Energy above the relaxed shape: 1.429 eV

atom	x (Å)	y (Å)	z (Å)	Fx (eV/Å)	Fy (eV/Å)	Fz (eV/Å)
C1	-1.363	3.153	0.799	2.077	-1.123	-1.125
C2	-0.423	2.655	0.238	1.414	-0.443	-1.655
C3	0.719	2.099	-0.612	0.009	-1.219	3.167
C4	0.394	0.647	-1.226	0.577	2.319	4.027
C5	0.060	-0.417	-0.162	-0.553	-0.642	-0.328
O6	-1.229	-0.186	0.457	1.661	-2.097	-1.126
C7	0.030	-1.806	-0.884	0.086	1.509	0.947
C8	-1.031	-2.561	-1.133	-2.962	5.218	3.142
O9	1.124	-0.375	0.816	-0.817	1.014	-2.394
C10	0.934	-1.277	1.814	0.290	-1.462	2.852
H11	-2.189	3.542	1.204	-2.410	1.186	1.390
H12	1.022	2.856	-1.337	-0.091	-0.377	-0.028
H13	1.579	1.918	0.177	-1.433	0.482	-1.810
H14	1.263	0.443	-1.721	2.289	-1.155	-1.269
H15	-0.349	0.744	-1.905	-2.547	0.047	-1.981
H16	-1.265	0.735	0.584	-0.311	1.873	0.437
H17	0.997	-2.106	-1.231	0.517	-0.171	-0.068
H18	-0.888	-3.412	-1.619	-0.044	-3.578	-1.998
H19	-2.090	-2.108	-0.756	2.599	-1.635	-1.086
H20	-0.021	-1.109	2.353	0.545	0.056	-0.159
H21	0.892	-2.334	1.478	0.267	0.481	-0.032
H22	1.801	-1.146	2.542	-1.163	-0.283	-0.903

CSc1ccc(S)s1:

Energy above the relaxed shape: 1.801 eV

atom	x (Å)	y (Å)	z (Å)	Fx (eV/Å)	Fy (eV/Å)	Fz (eV/Å)
C1	-0.519	0.593	2.826	-3.513	-1.910	-1.553
S2	-0.823	-1.060	1.910	-0.064	1.535	0.182
C3	-0.300	-0.539	0.295	1.500	-2.025	1.073
C4	0.949	-1.025	-0.238	-4.691	4.164	-0.938
C5	0.989	-0.345	-1.501	4.918	-2.296	-3.483
C6	-0.061	0.368	-2.004	-0.955	-0.730	1.874
S7	-0.218	1.103	-3.556	3.682	3.128	1.396
S8	-1.318	0.414	-0.713	1.467	-0.321	-0.756
H9	0.483	0.699	2.821	3.030	0.840	0.196
H10	-1.129	1.362	2.376	0.384	0.244	-0.553
H11	-0.980	0.440	3.758	-0.017	-0.346	1.497
H12	1.668	-1.525	0.336	0.825	-0.649	0.320
H13	2.000	-0.600	-2.281	-3.149	1.030	2.269
H14	-1.127	0.473	-4.058	-3.417	-2.665	-1.526

Fc1ccc([C@@H]2[C@@H]3[C@@H](C(F)F)[C@H]23)cc1:

Energy above the relaxed shape: 0.431 eV

atom	x (Å)	y (Å)	z (Å)	Fx (eV/Å)	Fy (eV/Å)	Fz (eV/Å)
F1	-0.383	-4.668	-0.268	0.337	-4.976	0.407
C2	-0.467	-3.439	-0.365	-0.557	8.476	-0.700
C3	-1.286	-2.645	0.511	0.709	-1.598	-0.597
C4	-1.372	-1.262	0.393	0.228	-0.277	-0.233
C5	-0.661	-0.581	-0.594	-0.026	0.013	0.019
C6	-0.791	0.903	-0.740	0.020	0.029	0.005
C7	0.399	1.807	-0.700	0.000	-0.004	0.032
C8	0.833	1.532	0.705	0.003	0.004	-0.011
C9	1.652	2.568	1.409	-0.031	-0.021	-0.018
F10	1.276	3.821	1.042	0.002	0.010	0.005
F11	1.460	2.471	2.752	0.011	0.003	0.004
C12	-0.600	1.831	0.416	0.027	-0.023	-0.034
C13	0.152	-1.307	-1.461	-0.157	-0.294	0.237
C14	0.253	-2.691	-1.360	-0.553	-1.516	0.911
H15	-1.827	-3.187	1.272	-0.125	0.128	0.135
H16	-1.990	-0.702	1.080	-0.017	-0.033	0.024
H17	-1.559	1.217	-1.439	-0.011	0.003	-0.005
H18	0.678	2.620	-1.344	-0.004	-0.006	0.005
H19	1.116	0.520	0.980	-0.003	-0.002	-0.004
H20	2.720	2.472	1.221	0.006	0.003	0.005
H21	-1.193	2.663	0.745	-0.019	0.024	0.011
H22	0.719	-0.783	-2.219	0.015	-0.034	-0.013
H23	0.880	-3.267	-2.023	0.146	0.092	-0.187

C=C(C)[C@@H](O)/C=C\CO:

Energy above the relaxed shape: 0.279 eV

atom	x (Å)	y (Å)	z (Å)	Fx (eV/Å)	Fy (eV/Å)	Fz (eV/Å)
C1	0.142	0.422	1.807	-1.175	2.276	1.796
C2	0.627	-0.526	1.070	0.874	-2.445	-0.924
C3	0.883	-1.917	1.571	-0.214	-0.514	1.534
C4	1.010	-0.368	-0.347	0.700	0.313	-2.400
O5	0.419	-1.379	-1.210	0.143	0.653	0.744
C6	0.849	1.048	-0.915	-0.223	-0.355	0.028
C7	-0.255	1.621	-1.431	1.017	-0.109	0.791
C8	-1.637	1.112	-1.515	-1.136	-0.846	1.157
O9	-1.906	-0.083	-0.700	-0.207	0.574	-2.076
H10	-0.119	0.243	2.859	0.155	0.142	-0.527
H11	-0.010	1.436	1.409	0.058	-0.534	0.277
H12	0.312	-2.681	1.019	0.353	0.414	0.109
H13	1.954	-2.182	1.553	-0.412	0.166	-0.327
H14	0.593	-1.980	2.651	0.105	-0.004	-0.837
H15	2.089	-0.589	-0.461	-0.421	0.063	0.337
H16	-0.532	-1.196	-1.168	-0.008	-0.084	-0.050
H17	1.770	1.641	-0.904	-0.399	-0.134	-0.013
H18	-0.134	2.641	-1.733	-0.048	0.447	-0.389
H19	-1.889	0.820	-2.523	-0.060	-0.127	-0.294
H20	-2.371	1.890	-1.212	0.537	-0.283	-0.191
H21	-1.687	0.110	0.192	0.360	0.386	1.254

C=CCCN(C=O)Cc1ccc(Cl)cc1:

Energy above the relaxed shape: 0.426 eV

atom	x (Å)	y (Å)	z (Å)	Fx (eV/Å)	Fy (eV/Å)	Fz (eV/Å)
C1	-2.049	-2.447	2.163	1.127	1.197	0.355
C2	-0.830	-2.005	2.486	-0.193	1.018	-0.813
C3	-0.386	-0.584	2.273	0.881	0.606	0.223
C4	0.892	-0.454	1.362	-0.829	-2.058	0.510
N5	0.644	-1.182	0.101	0.104	0.948	-0.244
C6	1.298	-2.341	-0.188	1.841	0.505	3.315
O7	2.134	-2.846	0.597	-1.527	0.574	-1.709
C8	-0.360	-0.617	-0.799	0.136	-2.116	-0.862
C9	-0.066	0.760	-1.280	0.305	0.783	0.090
C10	-1.013	1.783	-1.156	-0.947	-1.157	0.437
C11	-0.782	3.074	-1.601	0.881	-1.397	0.154
C12	0.454	3.333	-2.139	0.295	-0.159	-0.367
Cl13	0.755	4.906	-2.724	0.303	0.707	-0.248
C14	1.437	2.348	-2.268	0.514	0.741	-0.096
C15	1.190	1.076	-1.825	-0.645	-0.487	0.342
H16	-2.782	-1.756	1.810	-0.432	0.260	-0.259
H17	-2.320	-3.437	2.326	-0.497	-1.541	0.153
H18	-0.042	-2.634	2.833	0.216	-0.695	0.290
H19	-1.179	0.055	1.877	-0.100	-0.187	0.008
H20	-0.094	-0.141	3.244	-0.161	-0.136	-0.291
H21	1.721	-1.022	1.834	-0.341	0.694	-0.247
H22	1.125	0.592	1.192	0.145	-0.003	-0.170
H23	1.055	-2.746	-1.134	-0.336	-0.608	-1.142
H24	-1.336	-0.682	-0.310	0.002	0.164	-0.156
H25	-0.379	-1.350	-1.680	-0.191	1.032	0.996
H26	-1.996	1.519	-0.710	0.758	0.297	-0.335
H27	-1.515	3.809	-1.512	-0.924	1.088	0.073
H28	2.418	2.599	-2.672	-0.376	0.049	0.037
H29	1.970	0.330	-1.875	-0.008	-0.119	-0.043